Bond dissociation enthalpies of C=NC(=O)CCCl, calculated (gas phase, 298.15 K, machine-learned potential, ±0.4 kcal/mol):

| bond | radicals formed | bond dissociation enthalpy (kcal/mol) |
| --- | --- | --- |
| C-N | C=[N] + O=[C]CCCl | 74.5 |
| C-C | C=N[C]=O + [CH2]CCl | 69.7 |
| C-C | [CH2]C(=O)N=C + [CH2]Cl | 83.2 |
| C-Cl | [CH2]CC(=O)N=C + [Cl] | 84.2 |
| C-H | [CH]=NC(=O)CCCl + [H] | 98.4 |
| C-H | C=NC(=O)[CH]CCl + [H] | 93.7 |
| C-H | C=NC(=O)C[CH]Cl + [H] | 98.1 |